# Calculated bonds broken and formed (gas phase, 298.15 K, bond dissociation enthalpies in kcal/mol, machine-learned potential, ±0.4 kcal/mol)

BCCF + hydrogen bromide, Br → FCBr + BC; broken C-C in BCCF 83.6, Br-H in hydrogen bromide, Br 87.2; formed C-Br in FCBr 69.8, C-H in BC 94.6; ΔH 170.8 - 164.4 = 6.4 kcal/mol